Tautomers, computed (gas phase, 298.15 K, ±1.2 to 3 kJ/mol)

tautomer A: tautomer B | ΔH (A to B) (kJ/mol) | ΔG (A to B) (kJ/mol) | B at equilibrium (%)
O=C(CS)c1cccc(O)c1: O=C(C=S)C1=CC(O)=CCC1 | 153.1 | 151.9 | <1
O=C(CS)c1cccc(O)c1: O=C(C=S)C1C=CCC(O)=C1 | 167.9 | 166.3 | <1
O=C(CS)c1cccc(O)c1: O=C1CC=CC(=C(O)C=S)C1 | 95.8 | 96.7 | <1
O=C(CS)c1cccc(O)c1: Oc1cccc(C(O)C=S)c1 | 59.9 | 61.8 | <1
N#CC1CC1=O: N#CC1C=C1O | 76.1 | 75.0 | <1
N#CC1CC1=O: N#CC1=C(O)C1 | 78.2 | 76.7 | <1
CSN1CCC(C2CC2)CC1=O: CSN1CCC(C2CC2)C=C1O | 79.2 | 80.5 | <1
NC(=O)CC(=O)CC(N)=O: N=C(O)C=C(O)CC(=N)O | 105.2 | 109.9 | <1
NC(=O)CC(=O)CC(N)=O: NC(=O)CC(=O)C=C(N)O | 6.7 | 7.9 | 4
NC(=O)CC(=O)CC(N)=O: N=C(O)C=C(O)C=C(N)O | 121.2 | 124.9 | <1
NC(=O)CC(=O)CC(N)=O: NC(=O)C=C(O)CC(N)=O | -7.7 | -6.8 | 94
CCCOC(=O)C(O)C(C)C: CCCOC(O)=C(O)C(C)C | 118.3 | 116.0 | <1
CCCOC(=O)C(O)C(C)C: CCCOC(O)C(O)=C(C)C | 104.9 | 100.3 | <1
CCCOC(=O)C(O)C(C)C: CCCOC(O)C(=O)C(C)C | 62.8 | 61.4 | <1
CSCC(=O)OC(=O)Cc1ccncc1: CSCC(=O)OC(O)=Cc1ccncc1 | 61.8 | 61.3 | <1
CSCC(=O)OC(=O)Cc1ccncc1: CSC=C(O)OC(=O)C=C1C=CNC=C1 | 113.4 | 113.5 | <1
CSCC(=O)OC(=O)Cc1ccncc1: CSC=C(O)OC(O)=Cc1ccncc1 | 151.9 | 151.2 | <1
CSCC(=O)OC(=O)Cc1ccncc1: CSCC(=O)OC(=O)C=C1C=CNC=C1 | 51.9 | 50.3 | <1